# Computed reaction enthalpies from bond strengths (isolated molecules, 298.15 K, bond dissociation enthalpies in kJ/mol, ±2 kJ/mol)

O=[N+]([O-])c1nc(O)co1 + CCl -> C + O=[N+]([O-])c1nc(O)c(Cl)o1
Broken: H-C in O=[N+]([O-])c1nc(O)co1 519, C-Cl in CCl 350
Formed: H-C in C 438, C-Cl in O=[N+]([O-])c1nc(O)c(Cl)o1 428
ΔH = 869 - 866 = 3 kJ/mol

OCc1coc(F)n1 + CCl -> CCO + Fc1nc(Cl)co1
Broken: C-C in OCc1coc(F)n1 452, C-Cl in CCl 350
Formed: C-C in CCO 364, C-Cl in Fc1nc(Cl)co1 419
ΔH = 802 - 783 = 19 kJ/mol

OCc1coc(S)n1 + Br -> Sc1nc(Br)co1 + CO
Broken: C-C in OCc1coc(S)n1 450, Br-H in Br 365
Formed: C-Br in Sc1nc(Br)co1 357, C-H in CO 402
ΔH = 815 - 759 = 56 kJ/mol

OCc1nc(Br)co1 + BrBr -> Brc1coc(Br)n1 + OCBr
Broken: C-C in OCc1nc(Br)co1 456, Br-Br in BrBr 192
Formed: C-Br in Brc1coc(Br)n1 353, C-Br in OCBr 287
ΔH = 648 - 640 = 8 kJ/mol